Bond lengths and angles, computed (gas phase, atoms numbered as in the SMILES, hydrogens last):

O=C/C=N/C(=O)CO:

bond: length (Å)
O1=C2: 1.206
C2-C3: 1.490
C3=N4: 1.272
N4-C5: 1.411
C5=O6: 1.207
C5-C7: 1.506
C7-O8: 1.396

angle: value (degrees)
O1-C2-C3: 121.8
C2-C3-N4: 118.3
C3-N4-C5: 117.3
N4-C5-O6: 123.2
N4-C5-C7: 114.4
O6-C5-C7: 122.3
C5-C7-O8: 111.1

O=C/C=N\C(=O)CO:

bond: length (Å)
O1=C2: 1.206
C2-C3: 1.497
C3=N4: 1.270
N4-C5: 1.400
C5=O6: 1.209
C5-C7: 1.511
C7-O8: 1.396

angle: value (degrees)
O1-C2-C3: 120.9
C2-C3-N4: 124.7
C3-N4-C5: 122.3
N4-C5-O6: 123.2
N4-C5-C7: 114.7
O6-C5-C7: 121.8
C5-C7-O8: 110.7

CC(C)C[C@@H](C)CN:

bond: length (Å)
C1-C2: 1.524
C2-C3: 1.524
C2-C4: 1.528
C4-C5: 1.527
C5-C6: 1.523
C5-C7: 1.525
C7-N8: 1.462

angle: value (degrees)
C1-C2-C3: 110.4
C1-C2-C4: 111.9
C3-C2-C4: 109.8
C2-C4-C5: 116.2
C4-C5-C6: 112.1
C4-C5-C7: 109.3
C6-C5-C7: 110.8
C5-C7-N8: 111.2